Computed heats of reaction (gas phase, 298.15 K, from a machine-learned potential, ±3 kJ/mol):

reaction	type	heat of reaction (kJ/mol)
propargylbenzene (C#CCc1ccccc1) + methane (C) = propyne (C#CC) + toluene (Cc1ccccc1)	exchange of groups with methane	2.1